# Reaction energies, computed (gas phase, 298.15 K, machine-learned potential, ±3 kJ/mol)

| reaction | type | ΔH (kJ/mol) | ΔG (kJ/mol) |
| --- | --- | --- | --- |
| CC(=O)C=CC(=O)OCS(C)(=O)=O + Cl (hydrogen chloride) -> CC(=O)C(Cl)CC(=O)OCS(C)(=O)=O | addition of hydrogen chloride to the C=C bond | -63.4 | -18.1 |
| CC(=NO)B(O)O + ClCl (chlorine) -> ON=C(CCl)B(O)O + Cl (hydrogen chloride) | chlorination of a saturated carbon | -103.0 | -99.6 |
| NCC(N)NC(=O)c1ccccc1 + ClCl (chlorine) -> NCC(N)(Cl)NC(=O)c1ccccc1 + Cl (hydrogen chloride) | chlorination of a saturated carbon | -125.1 | -121.1 |
| CCCOC(=O)C(O)Br + ClCl (chlorine) -> CCC(Cl)OC(=O)C(O)Br + Cl (hydrogen chloride) | chlorination of a saturated carbon | -123.1 | -119.5 |
| C1=CC(Cc2ccccc2)C1 + Br (hydrogen bromide) -> BrC1CC(Cc2ccccc2)C1 | addition of hydrogen bromide to the C=C bond | -94.4 | -48.0 |
| C#CCC#CCC(F)(F)F + C (methane) -> C#CC (propyne) + CC#CCC(F)(F)F | exchange of groups with methane | -9.1 | -16.5 |
| N#Cc1ncco1 + O (water) -> NC(=O)c1ncco1 | addition of water to the C≡N bond | -103.4 | -57.2 |
| CC(=O)NCS(=O)(=O)NCC(C)C + ClCl (chlorine) -> CC(=O)NCS(=O)(=O)NC(Cl)C(C)C + Cl (hydrogen chloride) | chlorination of a saturated carbon | -117.6 | -113.9 |